# Vibrations of CN[C@H]1C[C@H](S(C)(=O)=O)[C@@H]([N+](=O)[O-])[C@@](N(C)C)(C(C)(C)C)C1, C14H29N3O4S, calculated (gas phase, harmonic)

Harmonic vibrations (cm^-1): 57, 63, 77, 78, 88, 105, 114, 125, 160, 172, 187, 191, 206, 214, 220, 225, 234, 249, 263, 267, 276, 285, 304, 318, 324, 333, 345, 358, 374, 383, 395, 401, 418, 429, 443, 452, 489, 507, 508, 520, 569, 583, 649, 664, 723, 770, 783, 791, 812, 823, 877, 896, 929, 942, 947, 954, 959, 965, 968, 978, 989, 1015, 1041, 1050, 1057, 1086, 1099, 1111, 1129, 1135, 1144, 1157, 1174, 1175, 1180, 1207, 1215, 1240, 1250, 1258, 1272, 1287, 1302, 1316, 1328, 1334, 1338, 1351, 1365, 1367, 1379, 1399, 1406, 1412, 1417, 1422, 1443, 1453, 1460, 1463, 1465, 1480, 1482, 1488, 1491, 1494, 1496, 1501, 1507, 1508, 1513, 1520, 1525, 1528, 1530, 1536, 1540, 1605, 2969, 2975, 2990, 3035, 3040, 3041, 3044, 3047, 3052, 3058, 3062, 3073, 3078, 3086, 3106, 3106, 3114, 3124, 3127, 3135, 3139, 3151, 3158, 3166, 3168, 3175, 3176, 3179, 3512
Zero-point energy: 1168 kJ/mol
Entropy at 298.15 K (vibrations below 60 cm^-1 counted as 60): 662.1 J/(mol K)
Rotational constants (GHz): 0.323, 0.261, 0.229